## Conformers of COCCP, computed (gas phase, atoms numbered as in the SMILES, hydrogens last, ±0.1 kcal/mol)

conformer: shape, ΔE (kcal/mol)
1: C1-O2-C3-C4 -179°; O2-C3-C4-P5 -180°; C3-C4-P5-H13 -47°, 0.00
2: C1-O2-C3-C4 178°; O2-C3-C4-P5 -61°; C3-C4-P5-H13 85°, 0.58
3: C1-O2-C3-C4 178°; O2-C3-C4-P5 -65°; C3-C4-P5-H13 45°, 0.66
4: C1-O2-C3-C4 -77°; O2-C3-C4-P5 -175°; C3-C4-P5-H13 -46°, 0.99
5: C1-O2-C3-C4 -180°; O2-C3-C4-P5 -179°; C3-C4-P5-H13 -170°, 1.15